Conformers, calculated (gas phase, atoms numbered as in the SMILES, hydrogens last, from a machine-learned potential, ±0.004 eV):

C[N+](C)([O-])CCC=O:

conformer: shape | energy above the lowest (eV)
1: C1-N2-C5-C6 83°; N2-C5-C6-C7 70°; C5-C6-C7-O8 61° | 0.000
2: C1-N2-C5-C6 174°; N2-C5-C6-C7 97°; C5-C6-C7-O8 0° | 0.001
3: C1-N2-C5-C6 -175°; N2-C5-C6-C7 55°; C5-C6-C7-O8 -140° | 0.018
4: C1-N2-C5-C6 171°; N2-C5-C6-C7 -163°; C5-C6-C7-O8 -1° | 0.036
5: C1-N2-C5-C6 -175°; N2-C5-C6-C7 154°; C5-C6-C7-O8 125° | 0.086

N#CC1=C[C@H](C2CCC2)C1:

1: C4-C5-C6-C7 78° | 0.000
2: C4-C5-C6-C7 -45° | 0.006
3: C4-C5-C6-C7 -160° | 0.012

SC[C@H](c1ccccc1)[C@]12CCCC[C@H]1CCSC2:

1: H20-S1-C2-C3 58°; S1-C2-C3-C4 -61°; C2-C3-C4-C5 -45°; C2-C3-C10-C11 69°; C3 on C10 equatorial; C19 on C10 axial; C16 on C15 equatorial; C3 on C10 axial; C11 on C10 equatorial; C14 on C15 axial | 0.000
2: H20-S1-C2-C3 58°; S1-C2-C3-C4 -62°; C2-C3-C4-C5 -45°; C2-C3-C10-C11 -53°; C3 on C10 axial; C19 on C10 equatorial; C16 on C15 axial; C3 on C10 equatorial; C11 on C10 axial; C14 on C15 equatorial | 0.057
3: H20-S1-C2-C3 64°; S1-C2-C3-C4 -126°; C2-C3-C4-C5 132°; C2-C3-C10-C11 65°; C3 on C10 equatorial; C19 on C10 axial; C16 on C15 equatorial; C3 on C10 axial; C11 on C10 equatorial; C14 on C15 axial | 0.116
4: H20-S1-C2-C3 -154°; S1-C2-C3-C4 -52°; C2-C3-C4-C5 -43°; C2-C3-C10-C11 -50°; C3 on C10 axial; C19 on C10 equatorial; C16 on C15 axial; C3 on C10 equatorial; C11 on C10 axial; C14 on C15 equatorial | 0.118
5: H20-S1-C2-C3 79°; S1-C2-C3-C4 73°; C2-C3-C4-C5 -57°; C2-C3-C10-C11 81°; C3 on C10 equatorial; C19 on C10 axial; C16 on C15 equatorial; C3 on C10 axial; C11 on C10 equatorial; C14 on C15 axial | 0.170

SC[C@H](c1ccccc1)[C@@]12CCCC[C@H]1CCSC2:

1: H20-S1-C2-C3 63°; S1-C2-C3-C4 -61°; C2-C3-C4-C5 -54°; C2-C3-C10-C11 55° | 0.000
2: H20-S1-C2-C3 60°; S1-C2-C3-C4 -59°; C2-C3-C4-C5 131°; C2-C3-C10-C11 -167° | 0.027
3: H20-S1-C2-C3 -66°; S1-C2-C3-C4 -61°; C2-C3-C4-C5 122°; C2-C3-C10-C11 54° | 0.038
4: H20-S1-C2-C3 -70°; S1-C2-C3-C4 -71°; C2-C3-C4-C5 -67°; C2-C3-C10-C11 168° | 0.089

NC(=O)[C@H]1CS[C@@H]2CCOC[C@]2(OCc2coc3ncncc23)C1:

1: H25-N1-C2-O3 0°; N1-C2-C4-C5 85°; C11-C12-O13-C14 -91°; C12-O13-C14-C15 68°; O13-C14-C15-C16 -125° | 0.000
2: H25-N1-C2-O3 4°; N1-C2-C4-C5 96°; C11-C12-O13-C14 66°; C12-O13-C14-C15 172°; O13-C14-C15-C16 108° | 0.050
3: H25-N1-C2-O3 -2°; N1-C2-C4-C5 98°; C11-C12-O13-C14 77°; C12-O13-C14-C15 -180°; O13-C14-C15-C16 -3° | 0.063
4: H25-N1-C2-O3 -180°; N1-C2-C4-C5 93°; C11-C12-O13-C14 34°; C12-O13-C14-C15 72°; O13-C14-C15-C16 -125° | 0.153
5: H25-N1-C2-O3 4°; N1-C2-C4-C5 -45°; C11-C12-O13-C14 -67°; C12-O13-C14-C15 159°; O13-C14-C15-C16 123° | 0.155

C=Cc1c(OC(F)(F)F)ccc2c[nH]nc12:

1: C1-C2-C3-C4 178°; C3-C4-O5-C6 -101°; C4-O5-C6-F7 176° | 0.000
2: C1-C2-C3-C4 -180°; C3-C4-O5-C6 -178°; C4-O5-C6-F7 179° | 0.064
3: C1-C2-C3-C4 -20°; C3-C4-O5-C6 -103°; C4-O5-C6-F7 173° | 0.076
4: C1-C2-C3-C4 -178°; C3-C4-O5-C6 102°; C4-O5-C6-F7 -120° | 0.091